Enthalpies of isomers, calculated (gas phase, 298.15 K, from a machine-learned potential, ±0.3 kcal/mol)

**C14H13BClN5O3**

isomer: enthalpy above the lowest of these (kcal/mol)
CC(C)c1nnc(B(O)O)cc1/N=N/c1ccc2nocc2c1Cl: 0.0
CC(C)c1nnc(B(O)O)cc1/N=N\c1ccc2nocc2c1Cl: 9.7

**C14H14O2S**

C=C[C@H](OC/C=C\c1ccco1)c1cccs1: 0.0
C=C[C@H](OC/C=C/c1ccco1)c1cccs1: 0.0

**C12H19ClFNO**

COCC[C@H]1[C@H](C)C[C@@](F)(C#N)CC[C@H]1Cl: 0.0
COCC[C@H]1[C@H](C)C[C@](F)(C#N)CC[C@H]1Cl: 0.0
COCC[C@H]1[C@@H](C)C[C@](F)(C#N)CC[C@@H]1Cl: 0.9
COCC[C@H]1[C@@H](C)C[C@@](F)(C#N)CC[C@H]1Cl: 2.0